**Conformers, computed (isolated molecules, atoms numbered as in the SMILES, hydrogens last, machine-learned potential, ±0.4 kJ/mol)**

O/N=C\c1nc(Cl)ns1

conformer,shape,relative energy (kJ/mol)
1,H10-O1-N2-C3 180°; N2-C3-C4-N5 180°,0.00
2,H10-O1-N2-C3 0°; N2-C3-C4-N5 0°; hydrogen bond O1-H···N5 1.81 Å,16.79
3,H10-O1-N2-C3 -180°; N2-C3-C4-N5 -1°,28.67

O/N=C/c1nc(/N=N/C2CCCCC2)cc(S)c1O

conformer,shape,relative energy (kJ/mol)
1,H20-O1-N2-C3 180°; N2-C3-C4-N5 180°; N5-C6-N7-N8 -169°; N7-N8-C9-C10 -119°; C15-C16-S17-H34 -179°; N8 on C9 equatorial; hydrogen bond O19-H···N2 1.78 Å,0.00
2,H20-O1-N2-C3 -180°; N2-C3-C4-N5 -180°; N5-C6-N7-N8 175°; N7-N8-C9-C10 117°; C15-C16-S17-H34 180°; N8 on C9 equatorial; hydrogen bond O19-H···N2 1.78 Å,4.96
3,H20-O1-N2-C3 179°; N2-C3-C4-N5 179°; N5-C6-N7-N8 -19°; N7-N8-C9-C10 -111°; C15-C16-S17-H34 -180°; N8 on C9 axial; hydrogen bond O19-H···N2 1.79 Å,9.88
4,H20-O1-N2-C3 -179°; N2-C3-C4-N5 -179°; N5-C6-N7-N8 -169°; N7-N8-C9-C10 118°; C15-C16-S17-H34 179°; hydrogen bond O19-H···N2 1.78 Å,25.49

O/N=C\c1nc(/N=N/C2CCCCC2)cc(S)c1O

conformer,shape,relative energy (kJ/mol)
1,H20-O1-N2-C3 -180°; N2-C3-C4-N5 144°; N5-C6-N7-N8 -33°; N7-N8-C9-C10 -120°; C15-C16-S17-H34 179°; N8 on C9 equatorial; hydrogen bond O19-H···O1 1.69 Å,0.00
2,H20-O1-N2-C3 180°; N2-C3-C4-N5 147°; N5-C6-N7-N8 -169°; N7-N8-C9-C10 -115°; C15-C16-S17-H34 180°; hydrogen bond O19-H···O1 1.68 Å,19.20
3,H20-O1-N2-C3 180°; N2-C3-C4-N5 -145°; N5-C6-N7-N8 -174°; N7-N8-C9-C10 -115°; C15-C16-S17-H34 179°; hydrogen bond O19-H···O1 1.69 Å,19.39
4,H20-O1-N2-C3 180°; N2-C3-C4-N5 145°; N5-C6-N7-N8 -28°; N7-N8-C9-C10 120°; C15-C16-S17-H34 180°; hydrogen bond O19-H···O1 1.69 Å,25.38
5,H20-O1-N2-C3 -180°; N2-C3-C4-N5 146°; N5-C6-N7-N8 -169°; N7-N8-C9-C10 -88°; C15-C16-S17-H34 -179°; hydrogen bond O19-H···O1 1.69 Å,26.72

O/N=C/c1nc2c(o1)CCC2

conformer,shape,relative energy (kJ/mol)
1,H12-O1-N2-C3 -180°; N2-C3-C4-N5 179°,0.00
2,H12-O1-N2-C3 -180°; N2-C3-C4-N5 0°,8.00